**Computed bonds broken and formed (isolated molecules, 298.15 K, bond dissociation enthalpies in kJ/mol, ±1.8 kJ/mol)**

C=CC=CCO + methane (C) -> C=CC=C(C)CO + hydrogen ([H][H])
Broken: C-H in C=CC=CCO 461.6, C-H in methane (C) 438.0
Formed: C-C in C=CC=C(C)CO 422.2, H-H in hydrogen ([H][H]) 435.4
ΔH = 899.6 - 857.6 = 42.0 kJ/mol